Reaction enthalpies from bond strengths (computed, gas phase, 298.15 K, bond dissociation enthalpies in kcal/mol, ±0.6 kcal/mol)

CSC(CN)NC(=O)c1ccccc1 + F (hydrogen fluoride) -> NF + CSC(C)NC(=O)c1ccccc1; broken N-C in CSC(CN)NC(=O)c1ccccc1 86.2, F-H in F (hydrogen fluoride) 136.3; formed N-F in NF 69.7, C-H in CSC(C)NC(=O)c1ccccc1 102.1; ΔH 222.5 - 171.8 = 50.7 kcal/mol

CSC(Cl)NC(=O)c1ccccc1 + OO (hydrogen peroxide) -> CSC(O)(Cl)NC(=O)c1ccccc1 + O (water); broken C-H in CSC(Cl)NC(=O)c1ccccc1 94.5, O-O in OO (hydrogen peroxide) 50.1; formed C-O in CSC(O)(Cl)NC(=O)c1ccccc1 96.7, H-O in O (water) 118.6; ΔH 144.6 - 215.3 = -70.7 kcal/mol

CSC(NC(=O)c1ccccc1)C(=O)O + C (methane) -> CSC(C)NC(=O)c1ccccc1 + O=CO (formic acid); broken C-C in CSC(NC(=O)c1ccccc1)C(=O)O 81.2, C-H in C (methane) 104.7; formed C-C in CSC(C)NC(=O)c1ccccc1 82.1, C-H in O=CO (formic acid) 98.4; ΔH 185.9 - 180.5 = 5.4 kcal/mol